# Bonds broken and formed, computed (isolated molecules, 298.15 K, bond dissociation enthalpies in kcal/mol, from a machine-learned potential, ±0.6 kcal/mol)

OCc1cnccc1C1CC1 + hydrogen bromide (Br) → OCBr + (4-pyridyl)cyclopropane (c1cc(C2CC2)ccn1); broken C-C in OCc1cnccc1C1CC1 98.4, Br-H in hydrogen bromide (Br) 87.2; formed C-Br in OCBr 68.7, C-H in (4-pyridyl)cyclopropane (c1cc(C2CC2)ccn1) 112.6; ΔH 185.6 - 181.3 = 4.3 kcal/mol

Cc1ncccc1C(=O)O + ammonia (N) → methylamine (CN) + 3-carboxypyridine (O=C(O)c1cccnc1); broken C-C in Cc1ncccc1C(=O)O 99.4, N-H in ammonia (N) 107.2; formed C-N in methylamine (CN) 84.2, C-H in 3-carboxypyridine (O=C(O)c1cccnc1) 108.3; ΔH 206.6 - 192.5 = 14.1 kcal/mol

CC(C)c1ncccc1-c1ccccc1 + ammonia (N) → Nc1ncccc1-c1ccccc1 + propane (CCC); broken C-C in CC(C)c1ncccc1-c1ccccc1 95.6, N-H in ammonia (N) 107.2; formed C-N in Nc1ncccc1-c1ccccc1 104.4, C-H in propane (CCC) 98.4; ΔH 202.8 - 202.8 = 0.0 kcal/mol

CC(=O)OCCc1ccc(F)cc1 + ammonia (N) → NCc1ccc(F)cc1 + methyl acetate (COC(C)=O); broken C-C in CC(=O)OCCc1ccc(F)cc1 77.9, N-H in ammonia (N) 107.2; formed C-N in NCc1ccc(F)cc1 73.3, C-H in methyl acetate (COC(C)=O) 99.4; ΔH 185.1 - 172.7 = 12.4 kcal/mol